# Vibrations, computed (gas phase, harmonic)

## CC(=O)N[C@@]1(/C=N/c2cnon2)[C@H](NCO)CCCN1C(C)=O, C13H20N6O4

Frequencies (harmonic, cm-1): 32, 40, 50, 57, 58, 72, 77, 104, 108, 125, 130, 146, 164, 179, 206, 207, 216, 236, 255, 301, 317, 320, 348, 389, 406, 409, 449, 477, 492, 528, 536, 548, 554, 579, 600, 613, 627, 642, 654, 696, 721, 744, 753, 826, 854, 880, 889, 895, 901, 928, 957, 984, 985, 997, 1010, 1018, 1034, 1046, 1059, 1062, 1068, 1073, 1103, 1110, 1119, 1133, 1153, 1170, 1190, 1205, 1223, 1244, 1275, 1293, 1311, 1316, 1342, 1358, 1378, 1380, 1386, 1406, 1412, 1424, 1436, 1440, 1447, 1452, 1468, 1479, 1480, 1482, 1485, 1492, 1496, 1506, 1513, 1537, 1555, 1594, 1692, 1708, 1738, 3005, 3039, 3044, 3050, 3054, 3057, 3060, 3073, 3096, 3114, 3127, 3136, 3137, 3158, 3161, 3173, 3281, 3547, 3597, 3737
Zero-point energy: 922.4 kJ/mol
Entropy at 298.15 K (vibrations below 60 cm^-1 counted as 60): 657.9 J/(mol K)
Rotational constants (GHz): 0.373, 0.194, 0.170

## CC(=O)N[C@@]1(/C=N\c2cnon2)[C@@H](NCO)CCCN1C(C)=O, C13H20N6O4

Frequencies (harmonic, cm-1): 28, 33, 38, 50, 69, 74, 88, 92, 106, 113, 144, 146, 156, 171, 201, 210, 222, 227, 243, 263, 283, 326, 342, 348, 377, 418, 432, 476, 485, 523, 554, 560, 589, 595, 599, 612, 622, 635, 644, 695, 726, 764, 766, 801, 852, 869, 885, 892, 895, 905, 923, 945, 974, 988, 1007, 1014, 1021, 1040, 1050, 1057, 1059, 1063, 1077, 1095, 1113, 1146, 1160, 1176, 1191, 1202, 1228, 1250, 1279, 1288, 1290, 1306, 1319, 1358, 1373, 1381, 1392, 1396, 1401, 1406, 1420, 1422, 1448, 1458, 1466, 1480, 1486, 1490, 1494, 1498, 1513, 1518, 1530, 1532, 1548, 1595, 1691, 1740, 1749, 3022, 3034, 3048, 3052, 3058, 3061, 3077, 3083, 3100, 3128, 3139, 3145, 3153, 3155, 3159, 3169, 3274, 3556, 3571, 3832
Zero-point energy: 921.2 kJ/mol
Entropy at 298.15 K (vibrations below 60 cm^-1 counted as 60): 659.3 J/(mol K)
Rotational constants (GHz): 0.364, 0.252, 0.195

## CC(=O)N[C@@]1(C=O)OCC[C@@]1(N)[N+](=O)[O-], C7H11N3O5

Frequencies (harmonic, cm-1): 45, 51, 74, 90, 101, 135, 137, 155, 190, 245, 263, 282, 291, 330, 349, 384, 414, 433, 462, 481, 570, 591, 618, 631, 687, 727, 775, 792, 823, 849, 875, 929, 966, 989, 1018, 1043, 1062, 1081, 1083, 1140, 1185, 1220, 1245, 1257, 1286, 1300, 1356, 1372, 1385, 1398, 1406, 1416, 1477, 1485, 1493, 1522, 1534, 1605, 1657, 1744, 1782, 3032, 3060, 3086, 3094, 3138, 3140, 3156, 3164, 3503, 3611, 3631
Zero-point energy: 525.8 kJ/mol
Entropy at 298.15 K (vibrations below 60 cm^-1 counted as 60): 509.1 J/(mol K)
Rotational constants (GHz): 0.837, 0.642, 0.511

## CC(=O)N[C@@]1(CC(=O)Nc2nnn[nH]2)CC[C@@H]([Si](C)(C)C)C1, C13H24N6O2Si

Frequencies (harmonic, cm-1): 21, 30, 39, 48, 55, 79, 85, 100, 115, 128, 138, 150, 152, 161, 168, 175, 181, 195, 203, 212, 220, 253, 298, 320, 334, 347, 360, 382, 405, 437, 450, 461, 528, 568, 617, 629, 631, 639, 654, 677, 695, 701, 704, 714, 743, 753, 762, 766, 785, 828, 835, 858, 862, 866, 875, 919, 932, 949, 958, 980, 993, 1010, 1020, 1031, 1043, 1051, 1064, 1083, 1089, 1107, 1115, 1134, 1159, 1225, 1236, 1252, 1260, 1273, 1286, 1289, 1293, 1295, 1299, 1304, 1330, 1347, 1353, 1360, 1365, 1410, 1450, 1458, 1459, 1460, 1470, 1471, 1475, 1477, 1490, 1491, 1494, 1504, 1512, 1550, 1566, 1646, 1714, 1747, 3013, 3023, 3024, 3025, 3026, 3050, 3050, 3054, 3082, 3097, 3100, 3104, 3107, 3108, 3108, 3109, 3110, 3110, 3130, 3143, 3155, 3520, 3634, 3637
Zero-point energy: 999.8 kJ/mol
Entropy at 298.15 K (vibrations below 60 cm^-1 counted as 60): 690.8 J/(mol K)
Rotational constants (GHz): 0.620, 0.131, 0.121

## CC(=O)N[C@@]1(C[C@@H](C#N)c2cc[nH]c2)CCCC[C@@H]1C#N, C16H20N4O

Frequencies (harmonic, cm-1): 21, 36, 40, 54, 67, 76, 81, 103, 121, 124, 152, 154, 173, 222, 253, 262, 299, 315, 328, 350, 365, 394, 420, 446, 449, 481, 489, 494, 547, 558, 590, 628, 640, 640, 666, 687, 716, 754, 792, 803, 813, 842, 863, 871, 892, 904, 907, 940, 963, 980, 997, 999, 1014, 1053, 1060, 1073, 1081, 1087, 1092, 1097, 1129, 1146, 1163, 1169, 1197, 1231, 1239, 1262, 1285, 1302, 1308, 1313, 1325, 1338, 1349, 1366, 1372, 1385, 1393, 1400, 1404, 1408, 1433, 1477, 1479, 1479, 1489, 1493, 1496, 1499, 1508, 1530, 1548, 1615, 1733, 2285, 2288, 3023, 3037, 3051, 3052, 3056, 3060, 3069, 3085, 3088, 3090, 3102, 3108, 3116, 3135, 3157, 3246, 3266, 3277, 3639, 3696
Zero-point energy: 900.2 kJ/mol
Entropy at 298.15 K (vibrations below 60 cm^-1 counted as 60): 621.3 J/(mol K)
Rotational constants (GHz): 0.466, 0.215, 0.197

## CC(=O)NC1(C[C@@H]2CC[C@@H](C#N)C2)CSC1, C12H18N2OS

Frequencies (harmonic, cm-1): 23, 37, 43, 61, 63, 81, 95, 119, 152, 170, 186, 263, 273, 282, 337, 358, 397, 408, 445, 453, 476, 535, 586, 624, 647, 657, 712, 720, 769, 812, 825, 838, 856, 879, 907, 927, 938, 956, 964, 1002, 1002, 1025, 1043, 1058, 1060, 1076, 1095, 1104, 1137, 1142, 1192, 1204, 1209, 1226, 1242, 1273, 1286, 1294, 1308, 1318, 1323, 1335, 1353, 1372, 1377, 1405, 1409, 1475, 1481, 1486, 1490, 1495, 1498, 1502, 1518, 1544, 1741, 2286, 3019, 3027, 3043, 3055, 3063, 3064, 3070, 3082, 3091, 3096, 3111, 3112, 3124, 3130, 3133, 3158, 3163, 3640
Zero-point energy: 756.3 kJ/mol
Entropy at 298.15 K (vibrations below 60 cm^-1 counted as 60): 555.1 J/(mol K)
Rotational constants (GHz): 0.702, 0.295, 0.245